Conformers, computed (isolated molecules, atoms numbered as in the SMILES, hydrogens last, from a machine-learned potential, ±0.1 kcal/mol)

**C#CCC(=O)OCC(N)=O**

conformer: shape | relative energy (kcal/mol)
- 1: C2-C3-C4-O5 121°; C3-C4-O6-C7 173°; C4-O6-C7-C8 -97°; O6-C7-C8-N9 -1°; C7-C8-N9-H16 -179° | 0.00
- 2: C2-C3-C4-O5 145°; C3-C4-O6-C7 180°; C4-O6-C7-C8 -168°; O6-C7-C8-N9 7°; C7-C8-N9-H16 179° | 0.23
- 3: C2-C3-C4-O5 1°; C3-C4-O6-C7 -180°; C4-O6-C7-C8 -178°; O6-C7-C8-N9 3°; C7-C8-N9-H16 -3° | 1.27
- 4: C2-C3-C4-O5 10°; C3-C4-O6-C7 -176°; C4-O6-C7-C8 -89°; O6-C7-C8-N9 -9°; C7-C8-N9-H16 -178° | 1.98
- 5: C2-C3-C4-O5 -141°; C3-C4-O6-C7 179°; C4-O6-C7-C8 -95°; O6-C7-C8-N9 -7°; C7-C8-N9-H16 -174° | 1.98

**N#C[C@H](Br)CCO**

- 1: C2-C3-C5-C6 -61°; C3-C5-C6-O7 -59°; C5-C6-O7-H13 175° | 0.00
- 2: C2-C3-C5-C6 -174°; C3-C5-C6-O7 58°; C5-C6-O7-H13 -173° | 0.02
- 3: C2-C3-C5-C6 -170°; C3-C5-C6-O7 58°; C5-C6-O7-H13 75° | 0.83
- 4: C2-C3-C5-C6 50°; C3-C5-C6-O7 -81°; C5-C6-O7-H13 75° | 1.61
- 5: C2-C3-C5-C6 57°; C3-C5-C6-O7 -178°; C5-C6-O7-H13 -179° | 1.94

**CN(C)CCCc1ccccc1**

- 1: C1-N2-C4-C5 67°; N2-C4-C5-C6 55°; C4-C5-C6-C7 60°; C5-C6-C7-C8 -96° | 0.00
- 2: C1-N2-C4-C5 -172°; N2-C4-C5-C6 57°; C4-C5-C6-C7 176°; C5-C6-C7-C8 -89° | 1.08
- 3: C1-N2-C4-C5 168°; N2-C4-C5-C6 -177°; C4-C5-C6-C7 62°; C5-C6-C7-C8 -110° | 1.51
- 4: C1-N2-C4-C5 67°; N2-C4-C5-C6 173°; C4-C5-C6-C7 179°; C5-C6-C7-C8 -92° | 1.57
- 5: C1-N2-C4-C5 171°; N2-C4-C5-C6 -171°; C4-C5-C6-C7 -64°; C5-C6-C7-C8 -71° | 1.63

**COc1ccc(/C=C/C(=O)OCN)cc1**

- 1: C1-O2-C3-C4 179°; C5-C6-C7-C8 1°; C7-C8-C9-O10 0°; C8-C9-O11-C12 -180°; C9-O11-C12-N13 -179° | 0.00
- 2: C1-O2-C3-C4 -180°; C5-C6-C7-C8 179°; C7-C8-C9-O10 -1°; C8-C9-O11-C12 180°; C9-O11-C12-N13 -180° | 0.26
- 3: C1-O2-C3-C4 180°; C5-C6-C7-C8 -1°; C7-C8-C9-O10 -179°; C8-C9-O11-C12 -179°; C9-O11-C12-N13 179° | 0.65
- 4: C1-O2-C3-C4 -179°; C5-C6-C7-C8 -171°; C7-C8-C9-O10 -178°; C8-C9-O11-C12 -180°; C9-O11-C12-N13 -177° | 0.87

**C#Cc1ncccc1-c1ccco1**

- 1: C7-C8-C9-C10 179° | 0.00
- 2: C7-C8-C9-C10 -39° | 2.45

**CC(=O)COC(=O)/C=C/C1CCC1**

- 1: C1-C2-C4-O5 0°; C2-C4-O5-C6 81°; C4-O5-C6-O7 -2°; O5-C6-C8-C9 179°; C8-C9-C10-C11 -127° | 0.00
- 2: C1-C2-C4-O5 169°; C2-C4-O5-C6 -72°; C4-O5-C6-O7 -4°; O5-C6-C8-C9 179°; C8-C9-C10-C11 128° | 0.09
- 3: C1-C2-C4-O5 -170°; C2-C4-O5-C6 72°; C4-O5-C6-O7 5°; O5-C6-C8-C9 -179°; C8-C9-C10-C11 116° | 0.25
- 4: C1-C2-C4-O5 -4°; C2-C4-O5-C6 84°; C4-O5-C6-O7 -1°; O5-C6-C8-C9 2°; C8-C9-C10-C11 128° | 0.58